# Calculated reaction energies (isolated molecules, 298.15 K, ±0.03 eV)

reaction: type, reaction enthalpy (eV)
O=C(CC1CC1)C(O)Br + Cl (hydrogen chloride) ⇌ O=C(CC1CC1)C(O)Cl + Br (hydrogen bromide): exchange of bromine for chlorine, 0.107
O=C(CC1CC1)C(O)Br + NO (hydroxylamine) ⇌ ON=C(CC1CC1)C(O)Br + O (water): oxime formation, -0.429
O=C(CC1CC1)C(O)Br ⇌ O=C(Br)C(=O)CC1CC1 + [H][H] (hydrogen): loss of hydrogen from the alcohol, 0.853
O=C(CC1CC1)C(O)Br + C (methane) ⇌ CCC1CC1 (ethylcyclopropane) + O=CC(O)Br: exchange of groups with methane, 0.478
O=C(CC1CC1)C(O)[N+](=O)[O-] + ClCl (chlorine) ⇌ O=C(CC1CC1Cl)C(O)[N+](=O)[O-] + Cl (hydrogen chloride): chlorination of a saturated carbon, -1.204
O=C(CC1CC1)C(O)[N+](=O)[O-] + C (methane) ⇌ CCC1CC1 (ethylcyclopropane) + O=CC(O)[N+](=O)[O-]: exchange of groups with methane, 0.522
O=C(CC1CC1)C(O)[N+](=O)[O-] + CN (methylamine) ⇌ CN=C(CC1CC1)C(O)[N+](=O)[O-] + O (water): imine formation with methylamine, -0.185
O=C(CC1CC1)C(O)[N+](=O)[O-] + NO (hydroxylamine) ⇌ O=[N+]([O-])C(O)C(CC1CC1)=NO + O (water): oxime formation, -0.482
O=C(CC1CCC1)C(O)C(F)F + NO (hydroxylamine) ⇌ ON=C(CC1CCC1)C(O)C(F)F + O (water): oxime formation, -0.385
O=C(CC1CCC1)C(O)C(F)F + ClCl (chlorine) ⇌ O=C(CC1CCC1)C(O)C(F)(F)Cl + Cl (hydrogen chloride): chlorination of a saturated carbon, -1.240
O=C(CC1CCC1)C(O)C(F)F + [H][H] (hydrogen) ⇌ CCCCCC(=O)C(O)C(F)F: opening of the four-membered ring with hydrogen, -1.442
O=C(CC1CCC1)C(O)C(F)F + [H][H] (hydrogen) ⇌ CCC(C)CC(=O)C(O)C(F)F: opening of the four-membered ring with hydrogen, -1.507
O=C(CC1CCC1)C(O)CO + CO (methanol) ⇌ COC(O)(CC1CCC1)C(O)CO: addition of methanol to the carbonyl group, -0.414
O=C(CC1CCC1)C(O)CO + [H][H] (hydrogen) ⇌ CCCCCC(=O)C(O)CO: opening of the four-membered ring with hydrogen, -1.452
O=C(CC1CCC1)C(O)CO + ClCl (chlorine) ⇌ O=C(CC1(Cl)CCC1)C(O)CO + Cl (hydrogen chloride): chlorination of a saturated carbon, -1.389
O=C(CC1CCC1)C(O)CO + C (methane) ⇌ CCO (ethanol) + O=C(CO)CC1CCC1: exchange of groups with methane, 0.351
O=C(CCCl)C(O)CCO + ClCl (chlorine) ⇌ O=C(CCCl)C(O)C(Cl)CO + Cl (hydrogen chloride): chlorination of a saturated carbon, -1.271
O=C(CCCl)C(O)CCO + CN (methylamine) ⇌ CN=C(CCCl)C(O)CCO + O (water): imine formation with methylamine, -0.061
O=C(CCCl)C(O)CCO ⇌ C=CC(=O)C(O)CCO + Cl (hydrogen chloride): loss of hydrogen chloride, 0.624
O=C(CCCl)C(O)CCO + ClCl (chlorine) ⇌ O=C(CC(Cl)Cl)C(O)CCO + Cl (hydrogen chloride): chlorination of a saturated carbon, -1.194
O=C(CCCl)C(O)CF + C (methane) ⇌ CC(=O)CCCl + OCCF: exchange of groups with methane, 0.195
O=C(CCCl)C(O)CF + [H][H] (hydrogen) ⇌ OC(CF)C(O)CCCl: hydrogenation of the C=O bond, -0.711
O=C(CCCl)C(O)CF + CO (methanol) ⇌ COC(O)(CCCl)C(O)CF: addition of methanol to the carbonyl group, -0.391
O=C(CCCl)C(O)CF ⇌ C=CC(=O)C(O)CF + Cl (hydrogen chloride): loss of hydrogen chloride, 0.604
O=C(CCO)C(O)Br + C (methane) ⇌ CC(=O)CCO + OCBr: exchange of groups with methane, 0.250
O=C(CCO)C(O)Br + O (water) ⇌ OCCC(O)(O)C(O)Br: hydration of the carbonyl group, -0.370
O=C(CCO)C(O)Br + ClCl (chlorine) ⇌ O=C(CCO)C(O)(Cl)Br + Cl (hydrogen chloride): chlorination of a saturated carbon, -1.117
O=C(CCO)C(O)Br + [H][H] (hydrogen) ⇌ OCCC(O)C(O)Br: hydrogenation of the C=O bond, -0.710
O=C(CCl)C(O)c1ccc(F)cc1 + [H][H] (hydrogen) ⇌ OC(CCl)C(O)c1ccc(F)cc1: hydrogenation of the C=O bond, -0.819
O=C(CCl)C(O)c1ccc(F)cc1 ⇌ O=C(CCl)C(=O)c1ccc(F)cc1 + [H][H] (hydrogen): loss of hydrogen from the alcohol, 0.813
O=C(CCl)C(O)c1ccc(F)cc1 + NO (hydroxylamine) ⇌ ON=C(CCl)C(O)c1ccc(F)cc1 + O (water): oxime formation, -0.435
O=C(CCl)C(O)c1ccc(F)cc1 + C#N (hydrogen cyanide) ⇌ N#CC(O)(CCl)C(O)c1ccc(F)cc1: addition of hydrogen cyanide to the carbonyl group, -0.527